# Bonds broken and formed (calculated, gas phase, 298.15 K, bond dissociation enthalpies in kJ/mol, from a machine-learned potential, ±2 kJ/mol)

Nc1cc(CO)[nH]n1 + ClCl (chlorine) -> NCl + OCc1cc(Cl)n[nH]1: ΔH 25 kJ/mol
  broken: N-C in Nc1cc(CO)[nH]n1 456, Cl-Cl in ClCl (chlorine) 242
  formed: N-Cl in NCl 256, C-Cl in OCc1cc(Cl)n[nH]1 417